# Electron affinities of radicals, computed (isolated molecules, 298.15 K, ±0.5 kcal/mol)

radical: anion | electron affinity (kcal/mol)
- c1scc2c1[N]CN2: c1scc2c1[N-]CN2 | 29.5
- [CH2]C(=O)NC1CC(C)CCC1=O: [CH2-]C(=O)NC1CC(C)CCC1=O | 37.4
- CC(=O)N[C]1CC(C)CCC1=O: CC(=O)N[C-]1CC(C)CCC1=O | 38.8
- CC(=O)NC1CC(C)C[CH]C1=O: CC(=O)NC1CC(C)C[CH-]C1=O | 52.4
- COC(=O)c1c[nH]c2cc(C[O])ccc12: COC(=O)c1c[nH]c2cc(C[O-])ccc12 | 52.5
- CC(=O)[CH]c1cccc(P(=O)(O)O)c1: CC(=O)[CH-]c1cccc(P(=O)(O)O)c1 | 55.2
- [O]c1cn(CCO)nn1: [O-]c1cn(CCO)nn1 | 55.4
- [CH2]C(=O)Cc1cccc(P(=O)(O)O)c1: [CH2-]C(=O)Cc1cccc(P(=O)(O)O)c1 | 61.5
- [O]CCn1cc(O)nn1: [O-]CCn1cc(O)nn1 | 61.7
- [O]c1nc2ccc(F)cc2[nH]1: [O-]c1nc2ccc(F)cc2[nH]1 | 64.4
- O=C([N]Cc1ccccc1)NCC(F)(F)F: O=C([N-]Cc1ccccc1)NCC(F)(F)F | 67.8
- CC(=O)[N]C1CC(C)CCC1=O: CC(=O)[N-]C1CC(C)CCC1=O | 68.5
- O=C([N]CC(F)(F)F)NCc1ccccc1: O=C([N-]CC(F)(F)F)NCc1ccccc1 | 70.5
- OC1=Nc2ccc(F)cc2[N]1: Oc1nc2ccc(F)cc2[n-]1 | 71.8
- COC(=O)C1=C[N]c2cc(CO)ccc21: COC(=O)c1c[n-]c2cc(CO)ccc12 | 73.4
- CC(=O)Cc1cccc(P([O])(=O)O)c1: CC(=O)Cc1cccc(P(=O)([O-])O)c1 | 104.8